Calculated bond dissociation enthalpies of CC1C(N(C)CCC(=O)c2cccs2)CCCC1(C)[N+](=O)[O-] (isolated molecules, 298.15 K, some bonds left out, ±3 kJ/mol)

bond: radicals formed; bond dissociation enthalpy (kJ/mol)
C-N: CC1C([N]CCC(=O)c2cccs2)CCCC1(C)[N+](=O)[O-] + [CH3] (methyl radical); 318
C-N: CC1[CH]CCCC1(C)[N+](=O)[O-] + C[N]CCC(=O)c1cccs1; 320
C-C: [CH2]N(C)C1CCCC(C)([N+](=O)[O-])C1C + [CH2]C(=O)c1cccs1; 321
C-N: C[N]C1CCCC(C)([N+](=O)[O-])C1C + [CH2]CC(=O)c1cccs1; 326
C-C: [CH2]CN(C)C1CCCC(C)([N+](=O)[O-])C1C + O=[C]c1cccs1; 356
C-C: [CH3] (methyl radical) + CN(CCC(=O)c1cccs1)C1[CH]C(C)([N+](=O)[O-])CCC1; 365
C-C: CC1[C]([N+](=O)[O-])CCCC1N(C)CCC(=O)c1cccs1 + [CH3] (methyl radical); 370
C-H: [CH2]N(CCC(=O)c1cccs1)C1CCCC(C)([N+](=O)[O-])C1C + [H] (hydrogen atom); 383
C-H: CC1C(N(C)[CH]CC(=O)c2cccs2)CCCC1(C)[N+](=O)[O-] + [H] (hydrogen atom); 383
C-H: CC1[C](N(C)CCC(=O)c2cccs2)CCCC1(C)[N+](=O)[O-] + [H] (hydrogen atom); 385
C-H: CC1C(N(C)C[CH]C(=O)c2cccs2)CCCC1(C)[N+](=O)[O-] + [H] (hydrogen atom); 393
C-H: C[C]1C(N(C)CCC(=O)c2cccs2)CCCC1(C)[N+](=O)[O-] + [H] (hydrogen atom); 399
C-H: CC1C(N(C)CCC(=O)c2cccs2)[CH]CCC1(C)[N+](=O)[O-] + [H] (hydrogen atom); 411
C-H: CC1C(N(C)CCC(=O)c2cccs2)C[CH]CC1(C)[N+](=O)[O-] + [H] (hydrogen atom); 412
C-H: [CH2]C1C(N(C)CCC(=O)c2cccs2)CCCC1(C)[N+](=O)[O-] + [H] (hydrogen atom); 425
C-H: [CH2]C1([N+](=O)[O-])CCCC(N(C)CCC(=O)c2cccs2)C1C + [H] (hydrogen atom); 425
C-C: CC1C(N(C)CC[C]=O)CCCC1(C)[N+](=O)[O-] + [c]1cccs1; 441
C-H: CC1C(N(C)CCC(=O)c2[c]ccs2)CCCC1(C)[N+](=O)[O-] + [H] (hydrogen atom); 477
C-H: CC1C(N(C)CCC(=O)c2c[c]cs2)CCCC1(C)[N+](=O)[O-] + [H] (hydrogen atom); 484
C-H: CC1C(N(C)CCC(=O)c2cc[c]s2)CCCC1(C)[N+](=O)[O-] + [H] (hydrogen atom); 492